Calculated deprotonation enthalpies (isolated molecules, 298.15 K, ±0.4 kcal/mol):

SC=NCCl:

ion formed,atom,deprotonation enthalpy (kcal/mol)
[S-]C=NCCl,S,325.8

C#CC=NN:

ion formed,atom,deprotonation enthalpy (kcal/mol)
C#CC=N[NH-],N,361.9
[C-]#CC=NN,C,364.4

CC#CC=NN:

ion formed,atom,deprotonation enthalpy (kcal/mol)
CC#CC=N[NH-],N,366.4